Calculated bond dissociation enthalpies (isolated molecules, 298.15 K, ±0.6 kcal/mol):

**C=Cc1cccc(C=CC[N+](=O)[O-])c1**

bond	radicals formed	bond dissociation enthalpy (kcal/mol)
C-C	C=Cc1c[c]ccc1 + [CH]=CC[N+](=O)[O-]	117.4
C-C	[CH]=C + O=[N+]([O-])CC=Cc1c[c]ccc1	116.0
C-H	C=Cc1c[c]cc(C=CC[N+](=O)[O-])c1 + [H]	112.9
C-H	C=Cc1cc[c]c(C=CC[N+](=O)[O-])c1 + [H]	112.6
C-H	C=Cc1[c]c(C=CC[N+](=O)[O-])ccc1 + [H]	112.6
C-H	C=Cc1[c]ccc(C=CC[N+](=O)[O-])c1 + [H]	112.6
C-H	C=Cc1cccc(C=[C]C[N+](=O)[O-])c1 + [H]	111.1
C-H	[CH]=Cc1cccc(C=CC[N+](=O)[O-])c1 + [H]	110.9
C-H	C=Cc1cccc([C]=CC[N+](=O)[O-])c1 + [H]	104.4
C-H	C=[C]c1cccc(C=CC[N+](=O)[O-])c1 + [H]	103.2
C-C	[CH]=Cc1cccc(C=C)c1 + [CH2][N+](=O)[O-]	100.9
C-H	C=Cc1cccc(C=C[CH][N+](=O)[O-])c1 + [H]	78.9
C-N	[CH2]C=Cc1cccc(C=C)c1 + O=[N+][O-]	41.6

**C=Cc1cccc(C=CCc2ccccc2)c1**

bond	radicals formed	bond dissociation enthalpy (kcal/mol)
C-C	C=Cc1c[c]ccc1 + [CH]=CCc1ccccc1	117.1
C-C	[CH]=C + [c]1cccc(C=CCc2ccccc2)c1	115.7
C-H	C=Cc1cccc(C=CCc2cc[c]cc2)c1 + [H]	112.8
C-H	C=Cc1cccc(C=CCc2[c]cccc2)c1 + [H]	112.6
C-H	C=Cc1cccc(C=CCc2c[c]ccc2)c1 + [H]	112.5
C-H	C=Cc1c[c]cc(C=CCc2ccccc2)c1 + [H]	112.5
C-H	C=Cc1[c]ccc(C=CCc2ccccc2)c1 + [H]	112.4
C-H	C=Cc1cc[c]c(C=CCc2ccccc2)c1 + [H]	112.4
C-H	C=Cc1[c]c(C=CCc2ccccc2)ccc1 + [H]	112.1
C-H	[CH]=Cc1cccc(C=CCc2ccccc2)c1 + [H]	110.9
C-H	C=Cc1cccc(C=[C]Cc2ccccc2)c1 + [H]	107.8
C-H	C=Cc1cccc([C]=CCc2ccccc2)c1 + [H]	104.0
C-H	C=[C]c1cccc(C=CCc2ccccc2)c1 + [H]	103.2
C-C	[CH]=Cc1cccc(C=C)c1 + [CH2]c1ccccc1	89.1
C-C	[CH2]C=Cc1cccc(C=C)c1 + [c]1ccccc1	83.8
C-H	C=Cc1cccc(C=C[CH]c2ccccc2)c1 + [H]	78.0